# Computed electron affinities of radicals (gas phase, 298.15 K, ±0.019 eV)

| radical | anion | electron affinity (eV) |
| --- | --- | --- |
| [S]c1nc(Cl)co1 | [S-]c1nc(Cl)co1 | 3.002 |